## Calculated geometry (gas phase, Å, at the energy minimum)

30
C13H9ClF3N3O
H -0.615 -1.821 2.850
F -2.551 0.558 -3.355
C 0.452 -1.276 -0.788
C 3.362 2.686 -0.235
C 1.811 -0.523 1.821
C 1.970 2.629 -0.220
H -0.008 -1.305 -2.881
C -1.740 -0.880 -1.685
C -2.634 -0.692 -2.873
C 1.387 1.571 0.439
C -0.044 -1.097 0.503
H -3.058 -0.716 2.070
N 3.585 0.792 1.034
N 4.146 1.800 0.376
C 2.256 0.657 1.043
F -3.918 -0.909 -2.576
C -1.973 -0.726 2.089
H 3.888 3.482 -0.744
H -3.297 -0.532 -0.252
H 2.456 -0.775 2.657
F -2.308 -1.514 -3.876
C -0.393 -1.165 -1.881
C -1.409 -0.856 0.703
H 0.316 1.458 0.514
C -2.245 -0.733 -0.399
H 1.500 -1.507 -0.922
N 0.790 -1.263 1.628
O -1.571 -1.691 2.969
H 1.381 3.391 -0.707
Cl -1.538 0.958 2.700
SMILES: O[C@@H](Cl)c1cc(C(F)(F)F)ccc1/N=C\c1cccnn1

29
C14H11FO2S
C 0.593 0.472 -1.076
C -0.151 2.590 2.048
O -1.360 -0.508 -0.139
C -0.503 -4.404 -1.332
H 1.615 0.194 -0.821
F 0.921 -5.840 -2.519
C -0.331 -0.688 -0.759
H 2.349 -3.769 -3.062
H 0.561 0.645 -2.155
H 1.829 -1.470 -2.292
H 0.757 2.584 -0.672
C -0.795 3.896 4.023
C 1.477 -3.566 -2.460
C 0.428 1.571 1.163
H -1.669 -2.920 -0.303
C -0.902 3.696 1.727
H -1.863 5.353 2.832
C 0.037 -2.048 -1.244
C 0.632 -4.600 -2.103
H -1.129 -5.246 -1.078
C -0.795 -3.118 -0.906
H -0.871 1.941 -0.490
C 0.183 1.721 -0.325
S 0.101 2.473 3.744
C 1.172 -2.283 -2.021
O 1.098 0.660 1.610
H -1.177 3.953 0.715
H -0.932 4.258 5.028
C -1.273 4.451 2.865
SMILES: O=C(CCC(=O)c1cccs1)c1ccc(F)cc1

25
C8H14O2S
C 0.718 0.396 -1.292
C 2.797 -0.510 1.754
C -2.472 1.178 0.857
C -0.132 0.386 -0.051
C 0.121 -0.477 -2.397
H 2.538 0.012 2.671
H 0.090 -1.514 -2.070
S 1.421 -1.496 1.246
H 0.783 1.430 -1.639
H -3.305 1.080 -1.210
H -1.179 2.192 -0.606
O 1.055 -2.330 2.353
C 0.117 -0.342 1.048
O 1.761 -2.089 -0.016
C -2.667 0.575 -0.501
H -2.972 2.109 1.075
C -1.350 1.232 -0.137
H -0.512 -0.298 1.926
H 3.048 0.189 0.961
H 0.736 -0.418 -3.294
H -2.392 0.503 1.694
H 3.618 -1.203 1.928
H -2.660 -0.503 -0.565
H 1.726 0.052 -1.079
H -0.887 -0.155 -2.653
SMILES: CC/C(=C\S(C)(=O)=O)C1CC1

36
C15H18N2O
N 1.326 4.083 -0.381
C 1.100 1.796 0.312
C 1.717 0.027 -1.220
H -2.639 -1.817 -0.908
H -1.363 0.227 -0.376
C 2.277 3.336 -2.837
H -1.729 -3.829 0.467
H 1.825 -1.033 -1.402
C -1.587 -0.492 0.414
C 1.452 2.757 -0.665
H -0.899 -1.906 2.686
C -0.380 -1.393 0.671
H 2.439 0.615 -3.143
H -1.795 0.087 1.320
C 0.849 -0.582 1.071
C 1.681 4.916 -1.329
C 1.936 2.322 -1.916
H 0.628 -0.070 2.016
H 1.587 5.972 -1.112
C -3.145 -2.347 1.111
N 2.160 4.615 -2.566
H 2.696 -1.015 1.519
H -3.672 -0.643 -0.113
C -1.943 -3.248 1.370
H 2.654 3.069 -3.819
H -0.134 -1.922 -0.258
H -3.416 -1.835 2.039
C 1.226 0.456 0.043
H -4.010 -2.940 0.812
C -2.822 -1.308 0.043
C -0.711 -2.431 1.743
H -2.167 -3.965 2.160
H 0.734 2.149 1.267
H 0.148 -3.080 1.904
O 1.916 -1.508 1.257
C 2.064 0.937 -2.181
SMILES: O[C@@H](c1ccc2cncnc2c1)C1CCCCC1

14
C4H7ClOS
H 0.693 0.120 1.753
H -1.941 0.840 0.337
C 0.874 0.123 0.680
H 1.941 0.069 0.476
H -0.065 -2.220 -1.725
C -1.373 1.720 0.625
C 0.603 -1.459 -1.341
O -0.872 -1.485 0.519
Cl 2.233 -2.169 -1.190
C 0.122 -1.003 0.023
H -1.846 2.608 0.212
S 0.295 1.674 -0.053
H 0.677 -0.619 -2.026
H -1.340 1.800 1.709
SMILES: CSCC(=O)CCl

24
C10H8F3NO2
C 3.465 0.532 -1.019
C 3.841 1.127 0.308
H 3.759 1.241 -1.796
C -2.265 -0.254 0.921
H -0.420 0.493 1.709
C -0.209 -0.170 -0.328
C -3.027 -0.039 2.195
C 2.042 0.086 -1.335
C -0.920 0.062 0.853
C -0.859 -0.721 -1.431
H 1.521 0.562 0.545
F -4.217 0.532 1.968
H 4.895 1.441 0.374
H -3.978 -1.044 -0.109
O 3.112 1.276 1.263
C -2.213 -1.032 -1.339
H -2.711 -1.457 -2.198
F -2.370 0.743 3.057
C -2.926 -0.805 -0.173
H -0.310 -0.897 -2.341
H 4.114 -0.333 -1.180
F -3.271 -1.198 2.824
N 1.151 0.177 -0.315
O 1.795 -0.323 -2.454
SMILES: O=CCC(=O)Nc1cccc(C(F)(F)F)c1